## Computed conformers (gas phase, atoms numbered as in the SMILES, hydrogens last, ±0.4 kJ/mol)

### CON[C@@H](C(=O)O)C(F)F

conformer: shape | energy above the lowest (kJ/mol)
1: C1-O2-N3-C4 129°; O2-N3-C4-C5 68°; N3-C4-C5-O6 29°; C4-C5-O7-H16 -178°; N3-C4-C8-F9 -62° | 0.00
2: C1-O2-N3-C4 123°; O2-N3-C4-C5 -70°; N3-C4-C5-O6 103°; C4-C5-O7-H16 179°; N3-C4-C8-F9 170° | 0.90
3: C1-O2-N3-C4 144°; O2-N3-C4-C5 -70°; N3-C4-C5-O6 145°; C4-C5-O7-H16 7°; N3-C4-C8-F9 160° | 1.61
4: C1-O2-N3-C4 -122°; O2-N3-C4-C5 141°; N3-C4-C5-O6 170°; C4-C5-O7-H16 3°; N3-C4-C8-F9 -52° | 2.51
5: C1-O2-N3-C4 -126°; O2-N3-C4-C5 179°; N3-C4-C5-O6 -138°; C4-C5-O7-H16 -180°; N3-C4-C8-F9 -178° | 5.97

### Cc1ccc(-c2cccnc2CC(=O)O)cc1

1: C4-C5-C6-C7 49°; N10-C11-C12-C13 64°; C11-C12-C13-O14 130°; C12-C13-O15-H28 8°; hydrogen bond O15-H···N10 1.90 Å | 0.00
2: C4-C5-C6-C7 51°; N10-C11-C12-C13 64°; C11-C12-C13-O14 130°; C12-C13-O15-H28 9°; hydrogen bond O15-H···N10 1.89 Å | 0.08
3: C4-C5-C6-C7 122°; N10-C11-C12-C13 -82°; C11-C12-C13-O14 -22°; C12-C13-O15-H28 178° | 4.86
4: C4-C5-C6-C7 109°; N10-C11-C12-C13 104°; C11-C12-C13-O14 0°; C12-C13-O15-H28 180° | 7.92
5: C4-C5-C6-C7 119°; N10-C11-C12-C13 125°; C11-C12-C13-O14 144°; C12-C13-O15-H28 -178° | 10.41

### C=C[C@@H](CCO)OC(=O)CCCO

1: C1-C2-C3-C4 -124°; C2-C3-C4-C5 53°; C3-C4-C5-O6 62°; C4-C5-O6-H22 -56°; C2-C3-O7-C8 151°; hydrogen bond O13-H···O6 1.87 Å | 0.00
2: C1-C2-C3-C4 129°; C2-C3-C4-C5 -56°; C3-C4-C5-O6 -58°; C4-C5-O6-H22 82°; C2-C3-O7-C8 84°; hydrogen bond O13-H···O9 2.15 Å | 12.26
3: C1-C2-C3-C4 128°; C2-C3-C4-C5 171°; C3-C4-C5-O6 -83°; C4-C5-O6-H22 63°; C2-C3-O7-C8 80°; hydrogen bond O6-H···O13 2.18 Å | 12.39
4: C1-C2-C3-C4 107°; C2-C3-C4-C5 -72°; C3-C4-C5-O6 -57°; C4-C5-O6-H22 -52°; C2-C3-O7-C8 158° | 20.18
5: C1-C2-C3-C4 113°; C2-C3-C4-C5 -61°; C3-C4-C5-O6 -59°; C4-C5-O6-H22 179°; C2-C3-O7-C8 154° | 20.35